Bonds broken and formed, computed (gas phase, 298.15 K, bond dissociation enthalpies in kcal/mol, ±0.6 kcal/mol)

c1ccc2c(C3CC3)c[nH]c2c1 + chlorine (ClCl) -> Clc1c[nH]c2ccccc12 + chlorocyclopropane (ClC1CC1): ΔH -16.6 kcal/mol
  broken: C-C in c1ccc2c(C3CC3)c[nH]c2c1 119.3, Cl-Cl in chlorine (ClCl) 57.8
  formed: C-Cl in Clc1c[nH]c2ccccc12 102.0, C-Cl in chlorocyclopropane (ClC1CC1) 91.7

c1ccc2c(C3CO3)c[nH]c2c1 + hydrogen chloride (Cl) -> Clc1c[nH]c2ccccc12 + ethylene oxide (C1CO1): ΔH 13.5 kcal/mol
  broken: C-C in c1ccc2c(C3CO3)c[nH]c2c1 116.4, Cl-H in hydrogen chloride (Cl) 103.0
  formed: C-Cl in Clc1c[nH]c2ccccc12 102.0, C-H in ethylene oxide (C1CO1) 103.9